## Calculated bond dissociation enthalpy by substituent (gas phase, 298.15 K, machine-learned potential, ±0.5 kcal/mol)

| substituent | molecule | product | bond dissociation enthalpy (kcal/mol) |
| --- | --- | --- | --- |
| methoxy | COCC(O)CC(C)=O | COCC([O])CC(C)=O + [H] | 107.2 |
| cyclopropyl | CC(=O)CC(O)CC1CC1 | CC(=O)CC([O])CC1CC1 + [H] | 107.7 |
| methoxycarbonyl | COC(=O)CC(O)CC(C)=O | COC(=O)CC([O])CC(C)=O + [H] | 107.9 |
| tert-butyl | CC(=O)CC(O)CC(C)(C)C | CC(=O)CC([O])CC(C)(C)C + [H] | 107.9 |
| carboxy | CC(=O)CC(O)CC(=O)O | CC(=O)CC([O])CC(=O)O + [H] | 109.8 |

| substituent | molecule | product | bond dissociation enthalpy (kcal/mol) |
| --- | --- | --- | --- |
| aminomethyl | CC(C)(C)CC(N)CCN | CC(C)(C)CC([NH])CCN + [H] | 98.9 |
| isopropyl | CC(C)CC(N)CC(C)(C)C | CC(C)CC([NH])CC(C)(C)C + [H] | 98.9 |
| cyclopropyl | CC(C)(C)CC(N)CC1CC1 | CC(C)(C)CC([NH])CC1CC1 + [H] | 99.6 |
| cyano | CC(C)(C)CC(N)CC#N | CC(C)(C)CC([NH])CC#N + [H] | 100.6 |
| chloro | CC(C)(C)CC(N)CCl | CC(C)(C)CC([NH])CCl + [H] | 100.9 |

| substituent | molecule | product | bond dissociation enthalpy (kcal/mol) |
| --- | --- | --- | --- |
| chloromethyl | ClCC(c1ccccc1)c1cccs1 | ClCC(c1[c]cccc1)c1cccs1 + [H] | 111.8 |
| allyl | C=CCC(c1ccccc1)c1cccs1 | C=CCC(c1[c]cccc1)c1cccs1 + [H] | 111.9 |
| methoxycarbonyl | COC(=O)C(c1ccccc1)c1cccs1 | COC(=O)C(c1[c]cccc1)c1cccs1 + [H] | 112.8 |
| cyclobutyl | c1ccc(C(c2cccs2)C2CCC2)cc1 | [c]1ccccc1C(c1cccs1)C1CCC1 + [H] | 113.0 |
| nitro | O=[N+]([O-])C(c1ccccc1)c1cccs1 | O=[N+]([O-])C(c1[c]cccc1)c1cccs1 + [H] | 113.2 |